Geometry (calculated, gas phase, Å, at the energy minimum)

37
C14H16N4OS2
H -1.3483 -1.5722 0.4718
C -0.5640 2.6297 -0.7740
H -0.1920 -0.7021 -1.5892
C 1.5857 2.0675 -1.8649
O -0.8803 -0.3366 3.3963
C 1.3751 0.7352 -1.6156
N 3.5730 0.6644 -2.3988
N 0.2630 -3.5754 0.5609
H 0.1671 3.4495 -2.6331
C 0.6176 -3.0980 1.7983
C -0.4162 -2.5714 2.7332
C 0.5688 3.1483 -1.6625
H -0.2241 2.5979 0.2630
H -1.4030 3.3265 -0.8102
H 1.0300 4.0334 -1.2234
C -1.0288 -0.6908 1.0373
N 1.3004 -3.9211 -0.1320
C 0.2844 -0.1833 0.4244
S 2.6599 -3.6547 0.7712
N 1.9077 -3.0800 2.0793
H -3.0644 1.5672 -0.5985
H -1.7699 1.2593 1.5255
C 2.5400 -0.0110 -1.9366
C -0.7837 -1.1073 2.4706
H -3.0269 0.0526 1.3715
S 3.1720 2.2633 -2.4622
H 0.6291 0.6799 0.9992
H -1.2388 1.3106 -2.2983
H 2.6302 -1.0853 -1.8351
H -0.0739 -2.6530 3.7602
C -2.3077 0.7837 -0.5253
H -1.3285 -3.1571 2.6040
H -2.7034 -0.0859 -1.0582
C -2.0894 0.3999 0.9345
C 0.0923 0.2060 -1.0464
H 1.0759 -0.9325 0.4882
C -1.0287 1.2430 -1.2252

Structure: O=C(Cc1nnsn1)[C@H]1CC[C@H]2CCc3sncc3[C@H]2C1

37
C14H16N4OS2
H 2.5275 -1.5384 1.5854
C -2.0250 1.6901 -1.5263
N -1.2162 -3.2585 -1.0495
N -0.6593 -2.6664 -3.1930
H 0.5166 -0.5065 2.6204
C -1.3044 1.7307 -0.3023
O 3.0056 -1.7980 -1.3542
S -2.2626 -2.5009 -3.0807
C 1.0962 -1.2895 -0.0076
H -0.3278 -0.5503 -1.4829
N -2.7109 2.7678 -1.8521
H -1.1443 1.5399 2.7585
H 1.1937 1.8713 0.8474
H -1.6156 3.8645 2.2405
N -2.3945 -2.9709 -1.5000
C 0.4648 1.2384 1.3721
C 1.8731 -2.0787 -1.0392
H 1.2609 -4.1063 -0.9599
C 2.0111 -0.7239 1.0751
C -0.3226 2.1229 2.3323
C -1.4927 2.9450 0.3105
C -0.4677 0.6445 0.3121
H 0.3120 2.4387 3.1618
H 1.7448 -3.5523 -2.5766
S -2.5146 3.8969 -0.6675
C 1.2272 0.1224 2.0735
C -0.2488 -3.0774 -2.0074
H 1.9087 0.5470 2.8133
H -1.1390 -0.0597 0.8227
C -0.8818 3.3540 1.6161
H 1.0519 0.5023 -1.2126
C 1.1888 -3.2902 -1.6818
C 0.3345 -0.1539 -0.7114
H 2.7803 -0.1159 0.5955
H -2.0494 0.8490 -2.2066
H 0.3552 -1.9553 0.4460
H -0.0756 4.0674 1.4285

Structure: O=C(Cc1nnsn1)[C@H]1CC[C@@H]2CCc3sncc3[C@H]2C1